# Enthalpies of isomers (calculated, isolated molecules, 298.15 K)

## C12H21NO (±1 kJ/mol)

isomer,ΔH relative to the lowest isomer listed (kJ/mol)
C1CC[C@@H]2O[C@@H]3CNCC[C@@H]3C[C@@H]2C1,49
C1CC[C@@H]2O[C@@H]3CNCC[C@@H]3C[C@H]2C1,27
C1CC[C@@H]2O[C@@H]3CNCC[C@H]3C[C@@H]2C1,6
C1CC[C@@H]2O[C@@H]3CNCC[C@H]3C[C@H]2C1,0

## C15H19FO3 (±1.2 kJ/mol)

isomer,ΔH relative to the lowest isomer listed (kJ/mol)
CC[C@H]1[C@@H](C(=O)O)CCC[C@H]1Oc1ccccc1F,9
CC[C@@H]1[C@@H](C(=O)O)CCC[C@H]1Oc1ccccc1F,3
CC[C@@H]1[C@@H](Oc2ccccc2F)CCC[C@@H]1C(=O)O,3
CC[C@@H]1[C@H](Oc2ccccc2F)CCC[C@H]1C(=O)O,0

## C8H14F2 (±0.8 kJ/mol)

isomer,ΔH relative to the lowest isomer listed (kJ/mol)
C[C@H]1CC[C@@H](C(F)F)CC1,6
C[C@H]1CC[C@H](C(F)F)CC1,0

## C8H9F3N8O2 (±4 kJ/mol)

isomer,ΔH relative to the lowest isomer listed (kJ/mol)
O=[N+]([O-])[C@@H]1N[C@@H](/N=N/c2cnncn2)[C@H](CF)N1C(F)F,398
CC(=O)Nc1[nH]nnc1Cn1nnnc1OCC(F)(F)F,0

## C7H13NO2S (±0.9 kJ/mol)

isomer,ΔH relative to the lowest isomer listed (kJ/mol)
CS(=O)(=O)[C@@H]1CN[C@@H]2CC[C@@H]12,105
CS(=O)(=O)[C@@H]1CN[C@H]2CC[C@@H]21,104
CS(=O)(=O)[C@@H]1CN[C@@H]2CC[C@H]12,13
CS(=O)(=O)[C@@H]1CN[C@H]2CC[C@H]21,0

## C13H20F3N3O3 (±1.3 kJ/mol)

isomer,ΔH relative to the lowest isomer listed (kJ/mol)
C#C[C@@H]([C@@H](NC(C)=O)O[C@H](CCN)OC)[C@@]1(C(F)(F)F)CN1,9
C#C[C@@H]([C@@H](NC(C)=O)O[C@@H](CCN)OC)[C@]1(C(F)(F)F)CN1,3
C#C[C@@H]([C@H](NC(C)=O)O[C@@H](CCN)OC)[C@@]1(C(F)(F)F)CN1,1
C#C[C@@H]([C@@H](NC(C)=O)O[C@@H](CCN)OC)[C@@]1(C(F)(F)F)CN1,0

## C5H5N3O2 (±0.8 kJ/mol)

isomer,ΔH relative to the lowest isomer listed (kJ/mol)
O/N=C\c1cncnc1O,14
O/N=C/c1cncnc1O,0

## C12H14O3 (±1 kJ/mol)

isomer,ΔH relative to the lowest isomer listed (kJ/mol)
O=C(O)C/C=C\c1cccc(CCO)c1,4
O=C(O)C/C=C/c1cccc(CCO)c1,0